**Bond strengths (computed, gas phase, 298.15 K, machine-learned potential, ±1.7 kJ/mol)**

CN

{"bond": "N-H", "radicals_formed": "C[NH] + [H]", "bond_dissociation_enthalpy_kj_per_mol": 416}
{"bond": "C-H", "radicals_formed": "[CH2]N + [H]", "bond_dissociation_enthalpy_kj_per_mol": 388}
{"bond": "C-N", "radicals_formed": "[CH3] + [NH2]", "bond_dissociation_enthalpy_kj_per_mol": 352}

CN(C)CN

{"bond": "N-H", "radicals_formed": "CN(C)C[NH] + [H]", "bond_dissociation_enthalpy_kj_per_mol": 421}
{"bond": "C-H", "radicals_formed": "CN(C)[CH]N + [H]", "bond_dissociation_enthalpy_kj_per_mol": 386}
{"bond": "C-H", "radicals_formed": "[CH2]N(C)CN + [H]", "bond_dissociation_enthalpy_kj_per_mol": 384}
{"bond": "C-N", "radicals_formed": "[CH2]N(C)C + [NH2]", "bond_dissociation_enthalpy_kj_per_mol": 336}
{"bond": "C-N", "radicals_formed": "[CH3] + C[N]CN", "bond_dissociation_enthalpy_kj_per_mol": 327}
{"bond": "C-N", "radicals_formed": "C[N]C + [CH2]N", "bond_dissociation_enthalpy_kj_per_mol": 314}

CP(C)CN

{"bond": "N-H", "radicals_formed": "CP(C)C[NH] + [H]", "bond_dissociation_enthalpy_kj_per_mol": 407}
{"bond": "C-H", "radicals_formed": "[CH2]P(C)CN + [H]", "bond_dissociation_enthalpy_kj_per_mol": 405}
{"bond": "C-H", "radicals_formed": "CP(C)[CH]N + [H]", "bond_dissociation_enthalpy_kj_per_mol": 369}
{"bond": "C-N", "radicals_formed": "[CH2]P(C)C + [NH2]", "bond_dissociation_enthalpy_kj_per_mol": 331}
{"bond": "C-P", "radicals_formed": "[CH3] + C[P]CN", "bond_dissociation_enthalpy_kj_per_mol": 311}
{"bond": "C-P", "radicals_formed": "C[P]C + [CH2]N", "bond_dissociation_enthalpy_kj_per_mol": 269}

Cc1ccc(CN)cc1

{"bond": "C-H", "radicals_formed": "Cc1c[c]c(CN)cc1 + [H]", "bond_dissociation_enthalpy_kj_per_mol": 470}
{"bond": "C-H", "radicals_formed": "Cc1[c]cc(CN)cc1 + [H]", "bond_dissociation_enthalpy_kj_per_mol": 470}
{"bond": "C-C", "radicals_formed": "[CH3] + NCc1cc[c]cc1", "bond_dissociation_enthalpy_kj_per_mol": 432}
{"bond": "N-H", "radicals_formed": "Cc1ccc(C[NH])cc1 + [H]", "bond_dissociation_enthalpy_kj_per_mol": 419}
{"bond": "C-C", "radicals_formed": "Cc1cc[c]cc1 + [CH2]N", "bond_dissociation_enthalpy_kj_per_mol": 399}
{"bond": "C-H", "radicals_formed": "[CH2]c1ccc(CN)cc1 + [H]", "bond_dissociation_enthalpy_kj_per_mol": 374}
{"bond": "C-H", "radicals_formed": "Cc1ccc([CH]N)cc1 + [H]", "bond_dissociation_enthalpy_kj_per_mol": 336}
{"bond": "C-N", "radicals_formed": "[CH2]c1ccc(C)cc1 + [NH2]", "bond_dissociation_enthalpy_kj_per_mol": 305}

N#CCN

{"bond": "C-C", "radicals_formed": "[C]#N + [CH2]N", "bond_dissociation_enthalpy_kj_per_mol": 470}
{"bond": "N-H", "radicals_formed": "N#CC[NH] + [H]", "bond_dissociation_enthalpy_kj_per_mol": 430}
{"bond": "C-H", "radicals_formed": "N#C[CH]N + [H]", "bond_dissociation_enthalpy_kj_per_mol": 351}
{"bond": "C-N", "radicals_formed": "[CH2]C#N + [NH2]", "bond_dissociation_enthalpy_kj_per_mol": 326}

NCBr

{"bond": "N-H", "radicals_formed": "[NH]CBr + [H]", "bond_dissociation_enthalpy_kj_per_mol": 436}
{"bond": "C-H", "radicals_formed": "N[CH]Br + [H]", "bond_dissociation_enthalpy_kj_per_mol": 408}
{"bond": "C-N", "radicals_formed": "[NH2] + [CH2]Br", "bond_dissociation_enthalpy_kj_per_mol": 377}
{"bond": "C-Br", "radicals_formed": "[CH2]N + [Br]", "bond_dissociation_enthalpy_kj_per_mol": 285}

NCC(F)(F)F

{"bond": "C-F", "radicals_formed": "NC[C](F)F + [F]", "bond_dissociation_enthalpy_kj_per_mol": 535}
{"bond": "N-H", "radicals_formed": "[NH]CC(F)(F)F + [H]", "bond_dissociation_enthalpy_kj_per_mol": 432}
{"bond": "C-C", "radicals_formed": "[CH2]N + F[C](F)F", "bond_dissociation_enthalpy_kj_per_mol": 396}
{"bond": "C-H", "radicals_formed": "N[CH]C(F)(F)F + [H]", "bond_dissociation_enthalpy_kj_per_mol": 392}
{"bond": "C-N", "radicals_formed": "[NH2] + [CH2]C(F)(F)F", "bond_dissociation_enthalpy_kj_per_mol": 374}

NCC(F)F

{"bond": "C-F", "radicals_formed": "NC[CH]F + [F]", "bond_dissociation_enthalpy_kj_per_mol": 510}
{"bond": "N-H", "radicals_formed": "[NH]CC(F)F + [H]", "bond_dissociation_enthalpy_kj_per_mol": 426}
{"bond": "C-H", "radicals_formed": "NC[C](F)F + [H]", "bond_dissociation_enthalpy_kj_per_mol": 424}
{"bond": "C-H", "radicals_formed": "N[CH]C(F)F + [H]", "bond_dissociation_enthalpy_kj_per_mol": 390}
{"bond": "C-C", "radicals_formed": "[CH2]N + F[CH]F", "bond_dissociation_enthalpy_kj_per_mol": 373}
{"bond": "C-N", "radicals_formed": "[NH2] + [CH2]C(F)F", "bond_dissociation_enthalpy_kj_per_mol": 371}